## Computed acidities (isolated molecules, 298.15 K, machine-learned potential, ±1.9 kJ/mol)

### C#CCC(C)(C)CO

ion formed,atom,deprotonation enthalpy (kJ/mol)
C#CCC(C)(C)C[O-],O,1544
[C-]#CCC(C)(C)CO,C,1548

### [C-]#[N+]CS(C)=O

ion formed,atom,deprotonation enthalpy (kJ/mol)
[C-]#[N+][CH-]S(C)=O,C,1471
[C-]#[N+]CS([CH2-])=O,C,1516

### O=C(O)N1CCCC1=O

ion formed,atom,deprotonation enthalpy (kJ/mol)
O=C([O-])N1CCCC1=O,O,1434
O=C(O)N1CC[CH-]C1=O,C,1463